Bonds broken and formed, calculated (gas phase, 298.15 K, bond dissociation enthalpies in kJ/mol, machine-learned potential, ±2 kJ/mol)

CN(C)C1CCN(C2CC2)C1 + CCl -> CC1CC1 + CN(C)C1CCN(Cl)C1
Broken: C-N in CN(C)C1CCN(C2CC2)C1 370.8, C-Cl in CCl 349.7
Formed: C-C in CC1CC1 412.3, N-Cl in CN(C)C1CCN(Cl)C1 232.4
ΔH = 720.5 - 644.7 = 75.8 kJ/mol